Electron affinities of radicals (calculated, gas phase, 298.15 K, ±0.5 kcal/mol):

radical: anion, electron affinity (kcal/mol)
- CC(C)C(=O)CC(=O)[CH]O: CC(C)C(=O)CC(=O)[CH-]O, 43.4
- CC(C)C(=O)CC(=O)C[O]: CC(C)C(=O)CC(=O)C[O-], 53.9
- C[C](C)C(=O)CC(=O)CO: C[C-](C)C(=O)CC(=O)CO, 53.9
- CC(C)C(=O)[CH]C(=O)CO: CC(C)C(=O)[CH-]C(=O)CO, 74.8